# Conformers of C=C[C@@](N)(C#N)Cc1ccco1, calculated (gas phase, atoms numbered as in the SMILES, hydrogens last, from a machine-learned potential, ±0.4 kJ/mol)

conformer  shape                                                                     energy above the lowest (kJ/mol)
1          C1-C2-C3-N4 -125°; C2-C3-N4-H16 66°; C2-C3-C7-C8 -178°; C3-C7-C8-C9 103°  0.0
2          C1-C2-C3-N4 11°; C2-C3-N4-H16 68°; C2-C3-C7-C8 -173°; C3-C7-C8-C9 101°    2.8
3          C1-C2-C3-N4 -125°; C2-C3-N4-H16 60°; C2-C3-C7-C8 -66°; C3-C7-C8-C9 91°    5.5
4          C1-C2-C3-N4 -117°; C2-C3-N4-H16 53°; C2-C3-C7-C8 64°; C3-C7-C8-C9 92°     6.1
5          C1-C2-C3-N4 -118°; C2-C3-N4-H16 -68°; C2-C3-C7-C8 52°; C3-C7-C8-C9 -113°  7.0